Conformers, calculated (gas phase, atoms numbered as in the SMILES, hydrogens last, machine-learned potential, ±0.004 eV):

C=CO[C@@H](/C=C\[C@H]1CO1)C1CC1

conformer	shape	ΔE (eV)
1	C1-C2-O3-C4 -1°; C2-O3-C4-C5 77°; O3-C4-C5-C6 -134°; C5-C6-C7-C8 148°; O3-C4-C10-C11 83°	0.000
2	C1-C2-O3-C4 0°; C2-O3-C4-C5 77°; O3-C4-C5-C6 -144°; C5-C6-C7-C8 -90°; O3-C4-C10-C11 33°	0.034
3	C1-C2-O3-C4 -5°; C2-O3-C4-C5 75°; O3-C4-C5-C6 30°; C5-C6-C7-C8 146°; O3-C4-C10-C11 36°	0.063
4	C1-C2-O3-C4 -173°; C2-O3-C4-C5 71°; O3-C4-C5-C6 -118°; C5-C6-C7-C8 151°; O3-C4-C10-C11 36°	0.063
5	C1-C2-O3-C4 161°; C2-O3-C4-C5 161°; O3-C4-C5-C6 -132°; C5-C6-C7-C8 -89°; O3-C4-C10-C11 158°	0.084

C=CO[C@@H](/C=C\[C@@H]1CO1)CC

conformer	shape	ΔE (eV)
1	C1-C2-O3-C4 3°; C2-O3-C4-C5 78°; O3-C4-C5-C6 -145°; C5-C6-C7-C8 95°; O3-C4-C10-C11 62°	0.000
2	C1-C2-O3-C4 -4°; C2-O3-C4-C5 74°; O3-C4-C5-C6 28°; C5-C6-C7-C8 -138°; O3-C4-C10-C11 63°	0.002
3	C1-C2-O3-C4 1°; C2-O3-C4-C5 158°; O3-C4-C5-C6 -141°; C5-C6-C7-C8 -146°; O3-C4-C10-C11 169°	0.006
4	C1-C2-O3-C4 1°; C2-O3-C4-C5 156°; O3-C4-C5-C6 -155°; C5-C6-C7-C8 66°; O3-C4-C10-C11 -61°	0.060
5	C1-C2-O3-C4 159°; C2-O3-C4-C5 165°; O3-C4-C5-C6 -155°; C5-C6-C7-C8 -147°; O3-C4-C10-C11 -60°	0.073

C=CO[C@@H](/C=C\[C@H]1CO1)CC

conformer	shape	ΔE (eV)
1	C1-C2-O3-C4 0°; C2-O3-C4-C5 77°; O3-C4-C5-C6 -147°; C5-C6-C7-C8 -87°; O3-C4-C10-C11 64°	0.000
2	C1-C2-O3-C4 -2°; C2-O3-C4-C5 74°; O3-C4-C5-C6 -150°; C5-C6-C7-C8 152°; O3-C4-C10-C11 -62°	0.013
3	C1-C2-O3-C4 -1°; C2-O3-C4-C5 75°; O3-C4-C5-C6 -151°; C5-C6-C7-C8 -85°; O3-C4-C10-C11 -64°	0.029
4	C1-C2-O3-C4 1°; C2-O3-C4-C5 158°; O3-C4-C5-C6 -134°; C5-C6-C7-C8 65°; O3-C4-C10-C11 170°	0.079

C=CO[C@@H](/C=C/[C@@H]1CO1)CC#N

conformer	shape	ΔE (eV)
1	C1-C2-O3-C4 -8°; C2-O3-C4-C5 83°; O3-C4-C5-C6 7°; C5-C6-C7-C8 70°; O3-C4-C10-C11 65°	0.000
2	C1-C2-O3-C4 -7°; C2-O3-C4-C5 82°; O3-C4-C5-C6 6°; C5-C6-C7-C8 71°; O3-C4-C10-C11 176°	0.008
3	C1-C2-O3-C4 -5°; C2-O3-C4-C5 78°; O3-C4-C5-C6 18°; C5-C6-C7-C8 73°; O3-C4-C10-C11 -61°	0.012
4	C1-C2-O3-C4 174°; C2-O3-C4-C5 67°; O3-C4-C5-C6 -131°; C5-C6-C7-C8 71°; O3-C4-C10-C11 178°	0.021
5	C1-C2-O3-C4 -1°; C2-O3-C4-C5 78°; O3-C4-C5-C6 141°; C5-C6-C7-C8 70°; O3-C4-C10-C11 -65°	0.077

C=CO[C@@H](/C=C\[C@@H]1CO1)CC#N

conformer	shape	ΔE (eV)
1	C1-C2-O3-C4 4°; C2-O3-C4-C5 77°; O3-C4-C5-C6 -146°; C5-C6-C7-C8 93°; O3-C4-C10-C11 -66°	0.000
2	C1-C2-O3-C4 -1°; C2-O3-C4-C5 160°; O3-C4-C5-C6 -161°; C5-C6-C7-C8 70°; O3-C4-C10-C11 -66°	0.007
3	C1-C2-O3-C4 2°; C2-O3-C4-C5 80°; O3-C4-C5-C6 -146°; C5-C6-C7-C8 94°; O3-C4-C10-C11 62°	0.018
4	C1-C2-O3-C4 -4°; C2-O3-C4-C5 74°; O3-C4-C5-C6 25°; C5-C6-C7-C8 -138°; O3-C4-C10-C11 176°	0.029
5	C1-C2-O3-C4 -3°; C2-O3-C4-C5 75°; O3-C4-C5-C6 22°; C5-C6-C7-C8 -120°; O3-C4-C10-C11 -62°	0.045

C=CO[C@@H](/C=C\[C@H]1CO1)CC#N

conformer	shape	ΔE (eV)
1	C1-C2-O3-C4 -1°; C2-O3-C4-C5 75°; O3-C4-C5-C6 -150°; C5-C6-C7-C8 -92°; O3-C4-C10-C11 -67°	0.000
2	C1-C2-O3-C4 -2°; C2-O3-C4-C5 77°; O3-C4-C5-C6 -151°; C5-C6-C7-C8 -93°; O3-C4-C10-C11 61°	0.025
3	C1-C2-O3-C4 -169°; C2-O3-C4-C5 69°; O3-C4-C5-C6 -146°; C5-C6-C7-C8 -91°; O3-C4-C10-C11 -69°	0.066
4	C1-C2-O3-C4 0°; C2-O3-C4-C5 160°; O3-C4-C5-C6 -141°; C5-C6-C7-C8 67°; O3-C4-C10-C11 172°	0.072
5	C1-C2-O3-C4 157°; C2-O3-C4-C5 164°; O3-C4-C5-C6 -147°; C5-C6-C7-C8 -91°; O3-C4-C10-C11 -66°	0.081